## Reaction enthalpies from bond strengths, calculated (gas phase, 298.15 K, bond dissociation enthalpies in kJ/mol, machine-learned potential, ±2 kJ/mol)

COc1ccc(C(=O)O)o1 + ammonia (N) -> COc1ccc(N)o1 + formic acid (O=CO)
Broken: C-C in COc1ccc(C(=O)O)o1 481.0, N-H in ammonia (N) 448.6
Formed: C-N in COc1ccc(N)o1 462.2, C-H in formic acid (O=CO) 411.6
ΔH = 929.6 - 873.8 = 55.8 kJ/mol

COc1ccc(C(C)(C)C)o1 + chlorine (ClCl) -> COc1ccc(C(C)(C)CCl)o1 + hydrogen chloride (Cl)
Broken: C-H in COc1ccc(C(C)(C)C)o1 430.9, Cl-Cl in chlorine (ClCl) 242.0
Formed: C-Cl in COc1ccc(C(C)(C)CCl)o1 361.4, H-Cl in hydrogen chloride (Cl) 431.1
ΔH = 672.9 - 792.5 = -119.6 kJ/mol

COc1ccc(C(C)C)o1 + chloromethane (CCl) -> ethane (CC) + COc1ccc(C(C)Cl)o1
Broken: C-C in COc1ccc(C(C)C)o1 305.1, C-Cl in chloromethane (CCl) 349.7
Formed: C-C in ethane (CC) 376.5, C-Cl in COc1ccc(C(C)Cl)o1 284.1
ΔH = 654.8 - 660.6 = -5.8 kJ/mol

COc1ccc(C=[N+]=[N-])o1 + chlorine (ClCl) -> COc1oc(C=[N+]=[N-])cc1Cl + hydrogen chloride (Cl)
Broken: C-H in COc1ccc(C=[N+]=[N-])o1 505.9, Cl-Cl in chlorine (ClCl) 242.0
Formed: C-Cl in COc1oc(C=[N+]=[N-])cc1Cl 416.6, H-Cl in hydrogen chloride (Cl) 431.1
ΔH = 747.9 - 847.7 = -99.8 kJ/mol